Conformers, computed (isolated molecules, atoms numbered as in the SMILES, hydrogens last, ±0.1 kcal/mol):

O=S(=O)([C@@H]1[C@@H]2CCCC[C@@H]21)[C@@H]1CCCc2ccccc21

conformer: shape | relative energy (kcal/mol)
1: O1-S2-C4-C5 16°; O1-S2-C11-C12 -37° | 0.00
2: O1-S2-C4-C5 155°; O1-S2-C11-C12 -63° | 0.36
3: O1-S2-C4-C5 47°; O1-S2-C11-C12 -175° | 0.82
4: O1-S2-C4-C5 -65°; O1-S2-C11-C12 -22° | 0.96
5: O1-S2-C4-C5 -93°; O1-S2-C11-C12 76° | 1.36

O=S(=O)([C@@H]1CCCc2n[nH]nc2NC1)[C@@H]1NCCc2ncoc21

1: O1-S2-C4-C5 -48°; O1-S2-C15-N16 -55° | 0.00
2: O1-S2-C4-C5 -62°; O1-S2-C15-N16 63° | 0.42
3: O1-S2-C4-C5 -47°; O1-S2-C15-N16 49° | 1.72
4: O1-S2-C4-C5 -59°; O1-S2-C15-N16 -44° | 2.10
5: O1-S2-C4-C5 65°; O1-S2-C15-N16 -176° | 2.15

O=S(=O)([C@@H]1CCNC1)[C@@H]1CC[C@@H]2CCCOCC[C@@H]2C1

1: O1-S2-C4-C5 178°; O1-S2-C9-C10 56°; S2 on C9 equatorial; C13 on C12 axial; C18 on C19 equatorial | 0.00
2: O1-S2-C4-C5 163°; O1-S2-C9-C10 -63°; S2 on C9 equatorial; C13 on C12 axial; C18 on C19 equatorial | 0.11
3: O1-S2-C4-C5 -174°; O1-S2-C9-C10 175°; S2 on C9 equatorial; C13 on C12 axial; C18 on C19 equatorial | 0.11
4: O1-S2-C4-C5 68°; O1-S2-C9-C10 173°; S2 on C9 equatorial; C13 on C12 axial; C18 on C19 equatorial | 0.38
5: O1-S2-C4-C5 -71°; O1-S2-C9-C10 69°; S2 on C9 equatorial; C13 on C12 axial; C18 on C19 equatorial | 1.23

O=S(=O)([C@@H]1CCNC1)[C@@H]1CC[C@H]2CCCOCC[C@H]2C1

1: O1-S2-C4-C5 37°; O1-S2-C9-C10 -52°; S2 on C9 equatorial; C13 on C12 equatorial; C18 on C19 axial | 0.00
2: O1-S2-C4-C5 -63°; O1-S2-C9-C10 -59°; S2 on C9 equatorial; C13 on C12 equatorial; C18 on C19 axial | 0.21
3: O1-S2-C4-C5 -57°; O1-S2-C9-C10 176°; S2 on C9 equatorial; C13 on C12 equatorial; C18 on C19 axial | 0.44
4: O1-S2-C4-C5 178°; O1-S2-C9-C10 54°; S2 on C9 equatorial; C13 on C12 equatorial; C18 on C19 axial | 1.01
5: O1-S2-C4-C5 179°; O1-S2-C9-C10 57°; S2 on C9 equatorial; C13 on C12 equatorial; C18 on C19 axial | 1.13

O=S(=O)([C@@H]1CCNC1)[C@H]1CC[C@@H]2CCCOCC[C@@H]2C1

1: O1-S2-C4-C5 -44°; O1-S2-C9-C10 -79°; S2 on C9 equatorial; C13 on C12 equatorial; C18 on C19 axial | 0.00
2: O1-S2-C4-C5 85°; O1-S2-C9-C10 -66°; S2 on C9 equatorial; C13 on C12 equatorial; C18 on C19 axial | 2.03
3: O1-S2-C4-C5 84°; O1-S2-C9-C10 -66°; S2 on C9 axial; C13 on C12 axial; C18 on C19 equatorial | 3.47
4: O1-S2-C4-C5 -70°; O1-S2-C9-C10 -49° | 4.41
5: O1-S2-C4-C5 -48°; O1-S2-C9-C10 -78° | 4.82

O=S(=O)([C@@H]1CCSC1)[C@@H]1Cc2ncc(CS[C@@H]3CCCCS3)nc21

1: O1-S2-C4-C5 49°; O1-S2-C9-C10 -20°; C13-C14-C15-S16 92°; C14-C15-S16-C17 74°; C15-S16-C17-C18 -172°; S16 on C17 axial | 0.00
2: O1-S2-C4-C5 47°; O1-S2-C9-C10 -38°; C13-C14-C15-S16 99°; C14-C15-S16-C17 77°; C15-S16-C17-C18 -167°; S16 on C17 equatorial | 0.02
3: O1-S2-C4-C5 53°; O1-S2-C9-C10 66°; C13-C14-C15-S16 83°; C14-C15-S16-C17 -166°; C15-S16-C17-C18 -171°; S16 on C17 axial | 0.09
4: O1-S2-C4-C5 62°; O1-S2-C9-C10 -89°; C13-C14-C15-S16 -95°; C14-C15-S16-C17 -172°; C15-S16-C17-C18 -53°; S16 on C17 axial | 0.66
5: O1-S2-C4-C5 167°; O1-S2-C9-C10 159°; C13-C14-C15-S16 -136°; C14-C15-S16-C17 36°; C15-S16-C17-C18 -179°; S16 on C17 equatorial | 1.28